# Computed proton affinities of CCC(C)(C)C1(Cc2occc2SC)OC(F)(OC)CCC1O (gas phase, 298.15 K, ±3 kJ/mol)

| ion formed | atom | proton affinity (kJ/mol) |
| --- | --- | --- |
| CCC(C)(C)C1(Cc2occc2SC)OC(F)(OC)CCC1[OH2+] | O | 874 |